Calculated bond strengths (isolated molecules, 298.15 K, from a machine-learned potential, ±0.6 kcal/mol)

**C#Cc1cc2ccc(C=C)cc2o1**

bond: radicals formed | bond dissociation enthalpy (kcal/mol)
- C-C: [C]#C + C=Cc1ccc2c[c]oc2c1 | 146.3
- C-H: [C]#Cc1cc2ccc(C=C)cc2o1 + [H] | 124.8
- C-H: C#Cc1[c]c2ccc(C=C)cc2o1 + [H] | 120.7
- C-C: C#Cc1cc2cc[c]cc2o1 + [CH]=C | 116.4
- C-H: C#Cc1cc2ccc(C=C)[c]c2o1 + [H] | 115.0
- C-H: C#Cc1cc2[c]cc(C=C)cc2o1 + [H] | 113.5
- C-H: C#Cc1cc2c[c]c(C=C)cc2o1 + [H] | 112.7
- C-H: [CH]=Cc1ccc2cc(C#C)oc2c1 + [H] | 110.9
- C-H: C#Cc1cc2ccc([C]=C)cc2o1 + [H] | 102.2

**C#Cc1cc2ccc(CC)cc2o1**

- C-C: [C]#C + CCc1ccc2c[c]oc2c1 | 146.3
- C-H: [C]#Cc1cc2ccc(CC)cc2o1 + [H] | 124.7
- C-H: C#Cc1[c]c2ccc(CC)cc2o1 + [H] | 120.5
- C-H: C#Cc1cc2ccc(CC)[c]c2o1 + [H] | 115.1
- C-H: C#Cc1cc2[c]cc(CC)cc2o1 + [H] | 113.4
- C-H: C#Cc1cc2c[c]c(CC)cc2o1 + [H] | 113.1
- C-C: C#Cc1cc2cc[c]cc2o1 + [CH2]C | 102.6
- C-H: C#Cc1cc2ccc(C[CH2])cc2o1 + [H] | 101.8
- C-H: C#Cc1cc2ccc([CH]C)cc2o1 + [H] | 86.1
- C-C: C#Cc1cc2ccc([CH2])cc2o1 + [CH3] | 76.4